Relaxed molecules, computed positions (Å). Atoms in the order of the SMILES, hydrogens last

atom x y z
O1 0.644 -0.876 1.341
C2 0.359 0.391 0.783
C3 -0.550 0.272 -0.413
O4 0.155 -0.510 -1.374
H5 0.946 -1.427 0.615
H6 1.280 0.900 0.484
H7 -0.124 0.981 1.559
H8 -0.781 1.264 -0.809
H9 -1.477 -0.224 -0.119
H10 -0.451 -0.772 -2.067

Bonds of each atom but hydrogen, with their lengths:
O1: C2 1.413, H5 0.960
C2: O1 1.413, C3 1.507, H6 1.094, H7 1.088
C3: C2 1.507, O4 1.426, H8 1.093, H9 1.092
O4: C3 1.426, H10 0.957

SMILES: OCCO

atom x y z
C1 1.860 1.674 1.550
C2 0.548 1.013 1.264
O3 -0.477 1.201 1.873
O4 0.653 0.168 0.224
C5 -0.561 -0.459 -0.248
C6 -0.380 -0.726 -1.723
C7 -0.158 0.537 -2.515
F8 -1.248 1.390 -2.354
C9 -0.781 -1.765 0.527
N10 -1.241 -1.592 1.785
O11 -0.561 -2.851 0.027
H12 2.637 0.921 1.656
H13 1.776 2.266 2.455
H14 2.130 2.315 0.713
H15 -1.387 0.226 -0.067
H16 0.464 -1.401 -1.866
H17 -1.267 -1.241 -2.087
H18 0.725 1.075 -2.175
H19 -0.065 0.321 -3.577
H20 -1.330 -0.667 2.170
H21 -1.336 -2.402 2.369

Bonds of each atom but hydrogen, with their lengths:
C1: C2 1.497, H12 1.087, H13 1.085, H14 1.088
C2: C1 1.497, O3 1.207, O4 1.344
O3: C2 1.207
O4: C2 1.344, C5 1.446
C5: O4 1.446, C6 1.510, C9 1.534, H15 1.088
C6: C5 1.510, C7 1.507, H16 1.090, H17 1.088
C7: C6 1.507, F8 1.393, H18 1.088, H19 1.088
F8: C7 1.393
C9: C5 1.534, N10 1.351, O11 1.216
N10: C9 1.351, H20 1.006, H21 1.003
O11: C9 1.216

Double bonds: C2=O3, C9=O11

C5 [C@@H]: H15, C6, C9 clockwise seen from O4

SMILES: CC(=O)O[C@@H](CCF)C(N)=O